## Computed torsional energies of C#Cc1ccc(C(N)=O)s1 (gas phase, the rest relaxed at each angle, atoms numbered as in the SMILES, hydrogens last, machine-learned potential, ±0.1 kcal/mol)

C5-C6-C7-N8 angle (degrees): torsional energy (kcal/mol)
- 0: 0.0
- 30: 0.5
- 60: 2.8
- 90: 4.8
- 120: 2.9
- 150: 0.5
- 180: 0.1
- 210: 0.5
- 240: 2.9
- 270: 4.8
- 300: 2.8
- 330: 0.5